**Conformers, calculated (gas phase, atoms numbered as in the SMILES, hydrogens last, ±0.4 kJ/mol)**

**CS(=O)(=O)/C=C\CC(N)=O**

| conformer | shape | energy above the lowest (kJ/mol) |
| --- | --- | --- |
| 1 | C1-S2-C5-C6 87°; C5-C6-C7-C8 106°; C6-C7-C8-N9 -90°; C7-C8-N9-H18 173°; hydrogen bond N9-H···O4 2.05 Å | 0.00 |
| 2 | C1-S2-C5-C6 130°; C5-C6-C7-C8 -99°; C6-C7-C8-N9 95°; C7-C8-N9-H18 -5°; hydrogen bond N9-H···O3 2.08 Å | 4.98 |
| 3 | C1-S2-C5-C6 112°; C5-C6-C7-C8 -92°; C6-C7-C8-N9 91°; C7-C8-N9-H18 7°; hydrogen bond N9-H···O4 2.10 Å | 5.04 |
| 4 | C1-S2-C5-C6 -167°; C5-C6-C7-C8 108°; C6-C7-C8-N9 -90°; C7-C8-N9-H18 173°; hydrogen bond N9-H···O4 2.05 Å | 5.08 |

**CN(C)CC#CCC(=O)O**

| conformer | shape | energy above the lowest (kJ/mol) |
| --- | --- | --- |
| 1 | C1-N2-C4-C5 -62°; C6-C7-C8-O9 -2°; C7-C8-O10-H21 180° | 0.00 |
| 2 | C1-N2-C4-C5 -62°; C6-C7-C8-O9 -2°; C7-C8-O10-H21 180° | 2.16 |
| 3 | C1-N2-C4-C5 -62°; C6-C7-C8-O9 0°; C7-C8-O10-H21 180° | 2.96 |
| 4 | C1-N2-C4-C5 -62°; C6-C7-C8-O9 125°; C7-C8-O10-H21 -180° | 3.77 |
| 5 | C1-N2-C4-C5 -62°; C6-C7-C8-O9 -124°; C7-C8-O10-H21 180° | 4.26 |

**CN(C)N1CCO[C@@H](Cl)C1**

| conformer | shape | energy above the lowest (kJ/mol) |
| --- | --- | --- |
| 1 | C1-N2-N4-C5 83°; N2 on N4 equatorial; Cl9 on C8 axial | 0.00 |
| 2 | C1-N2-N4-C5 -83°; N2 on N4 equatorial; Cl9 on C8 equatorial | 6.36 |